Bonds broken and formed, calculated (gas phase, 298.15 K, bond dissociation enthalpies in kJ/mol, machine-learned potential, ±2 kJ/mol)

N#CC(O)C(=O)CCF + F -> N#CC(O)C(=O)CF + CF
Broken: C-C in N#CC(O)C(=O)CCF 357, F-H in F 570
Formed: C-F in N#CC(O)C(=O)CF 426, C-H in CF 423
ΔH = 927 - 849 = 78 kJ/mol

N#CCC(O)C(=O)CC(F)F + S -> FC(F)S + CC(=O)C(O)CC#N
Broken: C-C in N#CCC(O)C(=O)CC(F)F 362, S-H in S 380
Formed: C-S in FC(F)S 316, C-H in CC(=O)C(O)CC#N 401
ΔH = 742 - 717 = 25 kJ/mol

N#Cc1ccc(C(O)C(=O)CS)cc1 + ClCl -> N#Cc1ccc(C(O)C(=O)CS)c(Cl)c1 + Cl
Broken: C-H in N#Cc1ccc(C(O)C(=O)CS)cc1 473, Cl-Cl in ClCl 242
Formed: C-Cl in N#Cc1ccc(C(O)C(=O)CS)c(Cl)c1 403, H-Cl in Cl 431
ΔH = 715 - 834 = -119 kJ/mol